## Conformers, calculated (isolated molecules, atoms numbered as in the SMILES, hydrogens last, from a machine-learned potential, ±0.4 kJ/mol)

### C=CCC(=O)O[C@H](C)Cc1ccc(C)cc1

conformer: shape | relative energy (kJ/mol)
1: C1-C2-C3-C4 -129°; C2-C3-C4-O5 -27°; C3-C4-O6-C7 178°; C4-O6-C7-C8 -156°; O6-C7-C9-C10 -173° | 0.00
2: C1-C2-C3-C4 128°; C2-C3-C4-O5 13°; C3-C4-O6-C7 -178°; C4-O6-C7-C8 -157°; O6-C7-C9-C10 -172° | 0.10
3: C1-C2-C3-C4 116°; C2-C3-C4-O5 -118°; C3-C4-O6-C7 -178°; C4-O6-C7-C8 -157°; O6-C7-C9-C10 -171° | 0.43
4: C1-C2-C3-C4 -120°; C2-C3-C4-O5 -57°; C3-C4-O6-C7 -176°; C4-O6-C7-C8 -159°; O6-C7-C9-C10 57° | 1.13
5: C1-C2-C3-C4 -130°; C2-C3-C4-O5 -13°; C3-C4-O6-C7 180°; C4-O6-C7-C8 -84°; O6-C7-C9-C10 -64° | 1.64

### C#CCC(=O)[C@H](O)C(F)F

1: C2-C3-C4-O5 -14°; C3-C4-C6-O7 179°; C4-C6-O7-H15 -2°; C4-C6-C8-F9 44°; hydrogen bond O7-H···O5 1.97 Å | 0.00
2: C2-C3-C4-O5 -136°; C3-C4-C6-O7 -168°; C4-C6-O7-H15 -11°; C4-C6-C8-F9 -57°; hydrogen bond O7-H···O5 1.99 Å | 2.67
3: C2-C3-C4-O5 -148°; C3-C4-C6-O7 179°; C4-C6-O7-H15 -8°; C4-C6-C8-F9 58°; hydrogen bond O7-H···O5 2.01 Å | 3.87
4: C2-C3-C4-O5 -116°; C3-C4-C6-O7 -1°; C4-C6-O7-H15 -68°; C4-C6-C8-F9 76° | 5.40
5: C2-C3-C4-O5 -14°; C3-C4-C6-O7 -174°; C4-C6-O7-H15 -4°; C4-C6-C8-F9 -60°; hydrogen bond O7-H···O5 1.96 Å | 6.15

### CC(=O)Nc1ccc(C(=O)Nc2ccc(C)cc2)nn1

1: C1-C2-N4-C5 177°; C2-N4-C5-C6 0°; C7-C8-C9-O10 0°; C8-C9-N11-C12 -180°; C9-N11-C12-C13 179°; hydrogen bond N11-H···N19 2.12 Å | 0.00
2: C1-C2-N4-C5 179°; C2-N4-C5-C6 1°; C7-C8-C9-O10 0°; C8-C9-N11-C12 180°; C9-N11-C12-C13 -179°; hydrogen bond N11-H···N19 2.13 Å | 0.10
3: C1-C2-N4-C5 -2°; C2-N4-C5-C6 -178°; C7-C8-C9-O10 0°; C8-C9-N11-C12 -179°; C9-N11-C12-C13 178°; hydrogen bond N11-H···N19 2.12 Å | 18.69
4: C1-C2-N4-C5 4°; C2-N4-C5-C6 -31°; C7-C8-C9-O10 0°; C8-C9-N11-C12 -180°; C9-N11-C12-C13 180°; hydrogen bond N11-H···N19 2.13 Å | 22.48
5: C1-C2-N4-C5 1°; C2-N4-C5-C6 5°; C7-C8-C9-O10 0°; C8-C9-N11-C12 179°; C9-N11-C12-C13 -179°; hydrogen bond N11-H···N19 2.14 Å | 23.05

### N/C=C/C=C/C1CCC1

1: H10-N1-C2-C3 18°; C2-C3-C4-C5 180°; C4-C5-C6-C7 -128° | 0.00
2: H10-N1-C2-C3 -19°; C2-C3-C4-C5 -180°; C4-C5-C6-C7 53° | 8.16
3: H10-N1-C2-C3 -145°; C2-C3-C4-C5 34°; C4-C5-C6-C7 -129° | 11.81
4: H10-N1-C2-C3 -149°; C2-C3-C4-C5 -180°; C4-C5-C6-C7 -51° | 16.03
5: H10-N1-C2-C3 -155°; C2-C3-C4-C5 -33°; C4-C5-C6-C7 49° | 22.03

### N/C=C/C=C\C1CCC1

1: H10-N1-C2-C3 151°; C2-C3-C4-C5 -179°; C4-C5-C6-C7 128° | 0.00
2: H10-N1-C2-C3 -19°; C2-C3-C4-C5 -179°; C4-C5-C6-C7 -179° | 6.98
3: H10-N1-C2-C3 19°; C2-C3-C4-C5 180°; C4-C5-C6-C7 -54° | 10.31
4: H10-N1-C2-C3 146°; C2-C3-C4-C5 -37°; C4-C5-C6-C7 -148° | 10.84

### N/C=C\C=C/C1CCC1

1: H10-N1-C2-C3 21°; C2-C3-C4-C5 -180°; C4-C5-C6-C7 -130° | 0.00
2: H10-N1-C2-C3 -17°; C2-C3-C4-C5 -51°; C4-C5-C6-C7 -129° | 2.26
3: H10-N1-C2-C3 18°; C2-C3-C4-C5 -54°; C4-C5-C6-C7 -132° | 6.72
4: H10-N1-C2-C3 22°; C2-C3-C4-C5 -178°; C4-C5-C6-C7 180° | 6.73
5: H10-N1-C2-C3 -157°; C2-C3-C4-C5 175°; C4-C5-C6-C7 -52° | 10.53